Calculated positions (Å), relaxed molecules. Atoms in the order of the SMILES, hydrogens last

C1: at (1.994, 2.569, -0.591)
S2: at (0.551, 2.255, -1.621)
C3: at (-0.733, 2.246, -0.345)
C4: at (-0.533, 1.026, 0.523)
O5: at (0.073, 1.109, 1.570)
C6: at (-1.098, -0.274, 0.001)
C7: at (-0.467, -1.521, 0.605)
C8: at (0.984, -1.659, 0.165)
C9: at (-1.270, -2.756, 0.214)
H10: at (2.854, 2.551, -1.257)
H11: at (1.922, 3.546, -0.120)
H12: at (2.108, 1.801, 0.170)
H13: at (-0.675, 3.152, 0.255)
H14: at (-1.682, 2.206, -0.879)
H15: at (-1.010, -0.285, -1.089)
H16: at (-2.172, -0.245, 0.221)
H17: at (-0.489, -1.411, 1.691)
H18: at (1.047, -1.748, -0.922)
H19: at (1.438, -2.548, 0.602)
H20: at (1.574, -0.796, 0.472)
H21: at (-1.269, -2.889, -0.869)
H22: at (-2.306, -2.677, 0.542)
H23: at (-0.841, -3.653, 0.660)

Bonds of each atom but hydrogen, with their lengths:
C1: S2 1.800, H10 1.088, H11 1.087, H12 1.087
S2: C1 1.800, C3 1.810
C3: S2 1.810, C4 1.511, H13 1.088, H14 1.090
C4: C3 1.511, O5 1.213, C6 1.511
O5: C4 1.213
C6: C4 1.511, C7 1.522, H15 1.094, H16 1.097
C7: C6 1.522, C8 1.523, C9 1.524, H17 1.092
C8: C7 1.523, H18 1.092, H19 1.090, H20 1.090
C9: C7 1.524, H21 1.091, H22 1.090, H23 1.090

Double bond: C4=O5

SMILES: CSCC(=O)CC(C)C

S1: at (-4.522, -0.073, -1.854)
C2: at (-3.059, -0.337, -0.940)
C3: at (-1.821, 0.331, -1.133)
C4: at (-1.012, -0.219, -0.188)
C5: at (0.382, -0.009, 0.181)
C6: at (0.959, -0.749, 1.215)
C7: at (2.288, -0.555, 1.562)
C8: at (3.041, 0.386, 0.872)
Cl9: at (4.697, 0.630, 1.303)
C10: at (2.486, 1.134, -0.159)
C11: at (1.157, 0.932, -0.501)
O12: at (-1.695, -1.140, 0.516)
N13: at (-3.005, -1.213, 0.032)
H14: at (-5.227, -0.978, -1.166)
H15: at (-1.588, 1.092, -1.856)
H16: at (0.366, -1.480, 1.745)
H17: at (2.741, -1.126, 2.359)
H18: at (3.089, 1.859, -0.683)
H19: at (0.724, 1.512, -1.302)

Bonds of each atom but hydrogen, with their lengths:
S1: C2 1.745, H14 1.338
C2: S1 1.745, C3 1.420, N13 1.310
C3: C2 1.420, C4 1.360, H15 1.075
C4: C3 1.360, C5 1.457, O12 1.345
C5: C4 1.457, C6 1.396, C11 1.397
C6: C5 1.396, C7 1.387, H16 1.080
C7: C6 1.387, C8 1.389, H17 1.080
C8: C7 1.389, Cl9 1.728, C10 1.389
Cl9: C8 1.728
C10: C8 1.389, C11 1.387, H18 1.079
C11: C5 1.397, C10 1.387, H19 1.080
O12: C4 1.345, N13 1.398
N13: C2 1.310, O12 1.398

Aromatic bonds: C2:C3, C2:N13, C3:C4, C4:O12, C5:C6, C5:C11, C6:C7, C7:C8, C8:C10, C10:C11, O12:N13

SMILES: Sc1cc(-c2ccc(Cl)cc2)on1

C1: at (3.530, 2.406, 1.087)
C2: at (2.862, 1.466, 1.433)
C3: at (2.065, 0.326, 1.871)
O4: at (0.663, 0.534, 1.640)
C5: at (0.251, 0.267, 0.388)
O6: at (0.951, -0.131, -0.497)
C7: at (-1.227, 0.570, 0.276)
O8: at (-1.748, 0.105, -0.953)
C9: at (-1.835, -1.245, -1.035)
C10: at (-2.296, -1.668, -2.394)
O11: at (-1.566, -1.971, -0.117)
H12: at (4.121, 3.232, 0.777)
H13: at (2.154, 0.190, 2.945)
H14: at (2.384, -0.578, 1.357)
H15: at (-1.747, 0.129, 1.122)
H16: at (-1.367, 1.648, 0.282)
H17: at (-1.508, -1.448, -3.114)
H18: at (-3.180, -1.103, -2.682)
H19: at (-2.504, -2.731, -2.389)

Bonds of each atom but hydrogen, with their lengths:
C1: C2 1.204, H12 1.062
C2: C1 1.204, C3 1.458
C3: C2 1.458, O4 1.436, H13 1.086, H14 1.088
O4: C3 1.436, C5 1.345
C5: O4 1.345, O6 1.197, C7 1.513
O6: C5 1.197
C7: C5 1.513, O8 1.414, H15 1.087, H16 1.087
O8: C7 1.414, C9 1.355
C9: O8 1.355, C10 1.496, O11 1.201
C10: C9 1.496, H17 1.090, H18 1.088, H19 1.083
O11: C9 1.201

Double bonds: C5=O6, C9=O11
Triple bond: C1#C2

SMILES: C#CCOC(=O)COC(C)=O